## Conformers, calculated (gas phase, atoms numbered as in the SMILES, hydrogens last, ±0.4 kJ/mol)

### CO/C=C\C=N\c1ccc(N)cc1

conformer: shape | relative energy (kJ/mol)
1: C1-O2-C3-C4 -179°; C3-C4-C5-N6 -179°; C5-N6-C7-C8 37°; C9-C10-N11-H22 154° | 0.00
2: C1-O2-C3-C4 -177°; C3-C4-C5-N6 -179°; C5-N6-C7-C8 38°; C9-C10-N11-H22 -28° | 0.25
3: C1-O2-C3-C4 0°; C3-C4-C5-N6 -179°; C5-N6-C7-C8 90°; C9-C10-N11-H22 28° | 18.67

### CO[C@@]1(F)CC[C@@H]2C[C@@H]2C1

1: C1-O2-C3-F4 -64° | 0.00
2: C1-O2-C3-F4 66° | 1.28
3: C1-O2-C3-F4 66° | 2.43
4: C1-O2-C3-F4 -52° | 14.67
5: C1-O2-C3-F4 -163° | 19.93